Bond dissociation enthalpies (computed, gas phase, 298.15 K, ±3 kJ/mol)

**CSc1ccc2cccc(NC(C)=O)c2c1**

bond,radicals formed,bond dissociation enthalpy (kJ/mol)
C-S,methyl radical ([CH3]) + CC(=O)Nc1cccc2ccc([S])cc12,278
C-S,C[S] + CC(=O)Nc1cccc2cc[c]cc12,366
C-N,CSc1ccc2ccc[c]c2c1 + CC([NH])=O,455
C-N,CSc1ccc2cccc([NH])c2c1 + acetyl radical (C[C]=O),323
C-C,CSc1ccc2cccc(N[C]=O)c2c1 + methyl radical ([CH3]),373
C-H,[CH2]Sc1ccc2cccc(NC(C)=O)c2c1 + hydrogen atom ([H]),396
C-H,CSc1[c]cc2cccc(NC(C)=O)c2c1 + hydrogen atom ([H]),474
C-H,CSc1c[c]c2cccc(NC(C)=O)c2c1 + hydrogen atom ([H]),474
C-H,CSc1ccc2[c]ccc(NC(C)=O)c2c1 + hydrogen atom ([H]),474
C-H,CSc1ccc2c[c]cc(NC(C)=O)c2c1 + hydrogen atom ([H]),474
C-H,CSc1ccc2cc[c]c(NC(C)=O)c2c1 + hydrogen atom ([H]),477
N-H,CSc1ccc2cccc([N]C(C)=O)c2c1 + hydrogen atom ([H]),383
C-H,[CH2]C(=O)Nc1cccc2ccc(SC)cc12 + hydrogen atom ([H]),411
C-H,CSc1[c]c2c(NC(C)=O)cccc2cc1 + hydrogen atom ([H]),467

**CSc1ccc2cccc(S(C)(=O)=O)c2c1**

bond,radicals formed,bond dissociation enthalpy (kJ/mol)
C-S,methyl radical ([CH3]) + CS(=O)(=O)c1cccc2ccc([S])cc12,291
C-S,C[S] + CS(=O)(=O)c1cccc2cc[c]cc12,369
C-S,CSc1ccc2ccc[c]c2c1 + C[S](=O)=O,348
C-S,CSc1ccc2cccc([S](=O)=O)c2c1 + methyl radical ([CH3]),302
C-H,[CH2]Sc1ccc2cccc(S(C)(=O)=O)c2c1 + hydrogen atom ([H]),396
C-H,CSc1[c]cc2cccc(S(C)(=O)=O)c2c1 + hydrogen atom ([H]),475
C-H,CSc1c[c]c2cccc(S(C)(=O)=O)c2c1 + hydrogen atom ([H]),474
C-H,CSc1ccc2[c]ccc(S(C)(=O)=O)c2c1 + hydrogen atom ([H]),473
C-H,CSc1ccc2c[c]cc(S(C)(=O)=O)c2c1 + hydrogen atom ([H]),475
C-H,CSc1ccc2cc[c]c(S(C)(=O)=O)c2c1 + hydrogen atom ([H]),480
C-H,[CH2]S(=O)(=O)c1cccc2ccc(SC)cc12 + hydrogen atom ([H]),437
C-H,CSc1[c]c2c(S(C)(=O)=O)cccc2cc1 + hydrogen atom ([H]),468

**CSc1ccc2cccc(S)c2c1**

bond,radicals formed,bond dissociation enthalpy (kJ/mol)
C-S,methyl radical ([CH3]) + [S]c1ccc2cccc(S)c2c1,283
C-S,C[S] + Sc1cccc2cc[c]cc12,366
C-S,CSc1ccc2ccc[c]c2c1 + sulfanyl radical ([SH]),368
C-H,[CH2]Sc1ccc2cccc(S)c2c1 + hydrogen atom ([H]),395
C-H,CSc1[c]cc2cccc(S)c2c1 + hydrogen atom ([H]),475
C-H,CSc1c[c]c2cccc(S)c2c1 + hydrogen atom ([H]),473
C-H,CSc1ccc2[c]ccc(S)c2c1 + hydrogen atom ([H]),474
C-H,CSc1ccc2c[c]cc(S)c2c1 + hydrogen atom ([H]),473
C-H,CSc1ccc2cc[c]c(S)c2c1 + hydrogen atom ([H]),474
S-H,CSc1ccc2cccc([S])c2c1 + hydrogen atom ([H]),325
C-H,CSc1[c]c2c(S)cccc2cc1 + hydrogen atom ([H]),466

**CSc1ccc2cccc(SC)c2c1**

bond,radicals formed,bond dissociation enthalpy (kJ/mol)
C-S,methyl radical ([CH3]) + CSc1cccc2ccc([S])cc12,284
C-S,C[S] + CSc1cccc2cc[c]cc12,367
C-S,CSc1ccc2ccc[c]c2c1 + C[S],363
C-S,CSc1ccc2cccc([S])c2c1 + methyl radical ([CH3]),270
C-H,[CH2]Sc1ccc2cccc(SC)c2c1 + hydrogen atom ([H]),395
C-H,CSc1[c]cc2cccc(SC)c2c1 + hydrogen atom ([H]),475
C-H,CSc1c[c]c2cccc(SC)c2c1 + hydrogen atom ([H]),473
C-H,CSc1ccc2[c]ccc(SC)c2c1 + hydrogen atom ([H]),473
C-H,CSc1ccc2c[c]cc(SC)c2c1 + hydrogen atom ([H]),472
C-H,CSc1ccc2cc[c]c(SC)c2c1 + hydrogen atom ([H]),473
C-H,[CH2]Sc1cccc2ccc(SC)cc12 + hydrogen atom ([H]),394
C-H,CSc1[c]c2c(SC)cccc2cc1 + hydrogen atom ([H]),470

**CSc1ccc2ccccc2c1**

bond,radicals formed,bond dissociation enthalpy (kJ/mol)
C-S,methyl radical ([CH3]) + [S]c1ccc2ccccc2c1,275
C-S,C[S] + [c]1ccc2ccccc2c1,359
C-H,[CH2]Sc1ccc2ccccc2c1 + hydrogen atom ([H]),389
C-H,CSc1[c]cc2ccccc2c1 + hydrogen atom ([H]),468
C-H,CSc1c[c]c2ccccc2c1 + hydrogen atom ([H]),472
C-H,CSc1ccc2[c]cccc2c1 + hydrogen atom ([H]),468
C-H,CSc1ccc2c[c]ccc2c1 + hydrogen atom ([H]),472
C-H,CSc1ccc2cc[c]cc2c1 + hydrogen atom ([H]),466
C-H,CSc1ccc2ccc[c]c2c1 + hydrogen atom ([H]),468
C-H,CSc1[c]c2ccccc2cc1 + hydrogen atom ([H]),467

**CSc1cccc2ccc(-c3ccccc3)cc12**

bond,radicals formed,bond dissociation enthalpy (kJ/mol)
C-S,methyl radical ([CH3]) + [S]c1cccc2ccc(-c3ccccc3)cc12,272
C-S,C[S] + [c]1cccc2ccc(-c3ccccc3)cc12,362
C-C,CSc1cccc2cc[c]cc12 + phenyl radical ([c]1ccccc1),496
C-H,[CH2]Sc1cccc2ccc(-c3ccccc3)cc12 + hydrogen atom ([H]),395
C-H,CSc1[c]ccc2ccc(-c3ccccc3)cc12 + hydrogen atom ([H]),474
C-H,CSc1c[c]cc2ccc(-c3ccccc3)cc12 + hydrogen atom ([H]),472
C-H,CSc1cc[c]c2ccc(-c3ccccc3)cc12 + hydrogen atom ([H]),473
C-H,CSc1cccc2[c]cc(-c3ccccc3)cc12 + hydrogen atom ([H]),473
C-H,CSc1cccc2c[c]c(-c3ccccc3)cc12 + hydrogen atom ([H]),471
C-H,CSc1cccc2ccc(-c3[c]cccc3)cc12 + hydrogen atom ([H]),470
C-H,CSc1cccc2ccc(-c3c[c]ccc3)cc12 + hydrogen atom ([H]),471
C-H,CSc1cccc2ccc(-c3cc[c]cc3)cc12 + hydrogen atom ([H]),473
C-H,CSc1cccc2ccc(-c3ccccc3)[c]c12 + hydrogen atom ([H]),471

**CSc1cccc2ccc(C(=O)O)cc12**

bond,radicals formed,bond dissociation enthalpy (kJ/mol)
C-S,methyl radical ([CH3]) + O=C(O)c1ccc2cccc([S])c2c1,275
C-S,C[S] + O=C(O)c1ccc2ccc[c]c2c1,361
C-C,CSc1cccc2cc[c]cc12 + O=[C]O,448
C-O,CSc1cccc2ccc([C]=O)cc12 + hydroxyl radical ([OH]),458
C-H,[CH2]Sc1cccc2ccc(C(=O)O)cc12 + hydrogen atom ([H]),396
C-H,CSc1[c]ccc2ccc(C(=O)O)cc12 + hydrogen atom ([H]),474
C-H,CSc1c[c]cc2ccc(C(=O)O)cc12 + hydrogen atom ([H]),472
C-H,CSc1cc[c]c2ccc(C(=O)O)cc12 + hydrogen atom ([H]),474
C-H,CSc1cccc2[c]cc(C(=O)O)cc12 + hydrogen atom ([H]),474
C-H,CSc1cccc2c[c]c(C(=O)O)cc12 + hydrogen atom ([H]),479
O-H,CSc1cccc2ccc(C([O])=O)cc12 + hydrogen atom ([H]),458
C-H,CSc1cccc2ccc(C(=O)O)[c]c12 + hydrogen atom ([H]),476

**CSc1cccc2ccc(C(C)(C)C)cc12**

bond,radicals formed,bond dissociation enthalpy (kJ/mol)
C-S,methyl radical ([CH3]) + CC(C)(C)c1ccc2cccc([S])c2c1,272
C-S,C[S] + CC(C)(C)c1ccc2ccc[c]c2c1,361
C-C,CSc1cccc2cc[c]cc12 + tert-butyl radical (C[C](C)C),415
C-C,CSc1cccc2ccc([C](C)C)cc12 + methyl radical ([CH3]),315
C-H,[CH2]Sc1cccc2ccc(C(C)(C)C)cc12 + hydrogen atom ([H]),394
C-H,CSc1[c]ccc2ccc(C(C)(C)C)cc12 + hydrogen atom ([H]),473
C-H,CSc1c[c]cc2ccc(C(C)(C)C)cc12 + hydrogen atom ([H]),472
C-H,CSc1cc[c]c2ccc(C(C)(C)C)cc12 + hydrogen atom ([H]),473
C-H,CSc1cccc2[c]cc(C(C)(C)C)cc12 + hydrogen atom ([H]),472
C-H,CSc1cccc2c[c]c(C(C)(C)C)cc12 + hydrogen atom ([H]),466
C-H,[CH2]C(C)(C)c1ccc2cccc(SC)c2c1 + hydrogen atom ([H]),430
C-H,CSc1cccc2ccc(C(C)(C)C)[c]c12 + hydrogen atom ([H]),466